Calculated isomers (isolated molecules, 298.15 K, ±0.2 kcal/mol):

C13H23NOS:

isomer	enthalpy above the lowest of these (kcal/mol)
CCO[C@@]12CC[C@H]3CCC[C@@H]3[C@H]1CSCN2	0.0
CCO[C@@]12CC[C@@H]3CCC[C@@H]3[C@H]1CSCN2	0.8
CCO[C@@]12CC[C@@H]3CCC[C@@H]3[C@@H]1CSCN2	5.8
CCO[C@@]12CC[C@@H]3CCC[C@H]3[C@H]1CSCN2	9.5

C9H14NOP:

isomer	enthalpy above the lowest of these (kcal/mol)
C=C(CO/C=C\CC#N)P(C)C	0.0
C=C(CO/C=C/CC#N)P(C)C	0.3